Computed acidities of CC(=O)NC1CCCC2CC2(CCCc2ncco2)C1 (isolated molecules, 298.15 K, ±0.03 eV):

ion formed: atom | deprotonation enthalpy (eV)
CC(=O)[N-]C1CCCC2CC2(CCCc2ncco2)C1: N | 15.316
[CH2-]C(=O)NC1CCCC2CC2(CCCc2ncco2)C1: C | 16.079